# Computed reaction enthalpies from bond strengths (gas phase, 298.15 K, bond dissociation enthalpies in kcal/mol, machine-learned potential, ±0.7 kcal/mol)

O=C(CBr)c1cccc(Cc2ccccc2)c1 + hydrogen chloride, Cl → chlorobenzene, Clc1ccccc1 + Cc1cccc(C(=O)CBr)c1
Broken: C-C in O=C(CBr)c1cccc(Cc2ccccc2)c1 91.5, Cl-H in hydrogen chloride, Cl 103.0
Formed: C-Cl in chlorobenzene, Clc1ccccc1 96.9, C-H in Cc1cccc(C(=O)CBr)c1 89.9
ΔH = 194.5 - 186.8 = 7.7 kcal/mol